## Enthalpies of isomers (computed, gas phase, 298.15 K)

### C15H20N2 (±0.012 eV)

isomer: relative enthalpy (eV)
- CN(/C=C/C(C)(C)C)Cc1ccc(C#N)cc1: 0.000
- CN(/C=C\C(C)(C)C)Cc1ccc(C#N)cc1: 0.240

### C10H12O2 (±0.01 eV)

- C=CC/C=C/OCc1ccco1: 0.000
- C=CC/C=C\OCc1ccco1: 0.025

### C7H9NO4S (±0.02 eV)

- O=S(=O)(NCO)c1cccc(O)c1: 0.000
- CS(=O)(=O)/C(O)=C/C(=O)CCC#N: 0.651
- C=C/C=C(\C(N)=O)C(=O)S(C)(=O)=O: 0.739
- C=C[C@@H](CC(=O)O)S/C=C\[N+](=O)[O-]: 2.971
- CS(=O)(=O)[C@@H](Cc1ccco1)N=O: 3.084

### C12H11N (±0.02 eV)

- C/C=C/C=C/c1ccc(C#N)cc1: 0.000
- CCC=C=Cc1ccc(C#N)cc1: 0.666
- Cc1ccc(C=C=CCC#N)cc1: 0.748
- CC=C=CCc1ccc(C#N)cc1: 0.821
- CC#C/C=C\C=C\c1ccncc1: 1.532
- C#CC/C=C/C=C/c1ccncc1: 1.852
- CC#CC=C=Cc1ccc(N)cc1: 2.014
- C#CCC=C=Cc1ccc(N)cc1: 2.247